# Conformers, computed (gas phase, atoms numbered as in the SMILES, hydrogens last, ±0.4 kJ/mol)

## CCN1CC[C@@H](C(=O)OC)C1

{"conformer": "1", "shape": "C1-C2-N3-C4 175°; C5-C6-C7-O8 11°; C6-C7-O9-C10 -177°", "relative_energy_kj_per_mol": 0.0}
{"conformer": "2", "shape": "C1-C2-N3-C4 66°; C5-C6-C7-O8 12°; C6-C7-O9-C10 -177°", "relative_energy_kj_per_mol": 0.0}
{"conformer": "3", "shape": "C1-C2-N3-C4 176°; C5-C6-C7-O8 80°; C6-C7-O9-C10 176°", "relative_energy_kj_per_mol": 1.9}
{"conformer": "4", "shape": "C1-C2-N3-C4 67°; C5-C6-C7-O8 98°; C6-C7-O9-C10 177°", "relative_energy_kj_per_mol": 2.3}
{"conformer": "5", "shape": "C1-C2-N3-C4 175°; C5-C6-C7-O8 -140°; C6-C7-O9-C10 176°", "relative_energy_kj_per_mol": 4.3}

## CCN1CC[C@@H](C(C)=O)C1

{"conformer": "1", "shape": "C1-C2-N3-C4 175°; C5-C6-C7-C8 -171°", "relative_energy_kj_per_mol": 0.0}
{"conformer": "2", "shape": "C1-C2-N3-C4 175°; C5-C6-C7-C8 -82°", "relative_energy_kj_per_mol": 1.5}
{"conformer": "3", "shape": "C1-C2-N3-C4 -176°; C5-C6-C7-C8 76°", "relative_energy_kj_per_mol": 1.6}
{"conformer": "4", "shape": "C1-C2-N3-C4 68°; C5-C6-C7-C8 -79°", "relative_energy_kj_per_mol": 1.7}
{"conformer": "5", "shape": "C1-C2-N3-C4 -68°; C5-C6-C7-C8 69°", "relative_energy_kj_per_mol": 2.7}

## CCN1CC[C@@H](C)C1

{"conformer": "1", "shape": "C1-C2-N3-C4 68°", "relative_energy_kj_per_mol": 0.0}
{"conformer": "2", "shape": "C1-C2-N3-C4 177°", "relative_energy_kj_per_mol": 0.1}
{"conformer": "3", "shape": "C1-C2-N3-C4 -67°", "relative_energy_kj_per_mol": 0.1}
{"conformer": "4", "shape": "C1-C2-N3-C4 62°", "relative_energy_kj_per_mol": 8.5}
{"conformer": "5", "shape": "C1-C2-N3-C4 -80°", "relative_energy_kj_per_mol": 12.7}

## CCN1CC[C@@H](C2CC2)C1

{"conformer": "1", "shape": "C1-C2-N3-C4 -66°; C5-C6-C7-C8 -85°", "relative_energy_kj_per_mol": 0.0}
{"conformer": "2", "shape": "C1-C2-N3-C4 176°; C5-C6-C7-C8 -89°", "relative_energy_kj_per_mol": 0.2}
{"conformer": "3", "shape": "C1-C2-N3-C4 67°; C5-C6-C7-C8 -159°", "relative_energy_kj_per_mol": 0.3}
{"conformer": "4", "shape": "C1-C2-N3-C4 -175°; C5-C6-C7-C8 -154°", "relative_energy_kj_per_mol": 0.7}
{"conformer": "5", "shape": "C1-C2-N3-C4 176°; C5-C6-C7-C8 -38°", "relative_energy_kj_per_mol": 3.7}

## CCN1CC[C@@H](CN)C1

{"conformer": "1", "shape": "C1-C2-N3-C4 -177°; C5-C6-C7-N8 50°; C6-C7-N8-H22 164°", "relative_energy_kj_per_mol": 0.0}
{"conformer": "2", "shape": "C1-C2-N3-C4 176°; C5-C6-C7-N8 177°; C6-C7-N8-H22 -178°", "relative_energy_kj_per_mol": 0.6}

## CCN1CC[C@@H](CO)C1

{"conformer": "1", "shape": "C1-C2-N3-C4 -67°; C5-C6-C7-O8 53°; C6-C7-O8-H22 28°; hydrogen bond O8-H···N3 1.98 Å", "relative_energy_kj_per_mol": 0.0}
{"conformer": "2", "shape": "C1-C2-N3-C4 64°; C5-C6-C7-O8 55°; C6-C7-O8-H22 23°; hydrogen bond O8-H···N3 1.98 Å", "relative_energy_kj_per_mol": 8.4}
{"conformer": "3", "shape": "C1-C2-N3-C4 -175°; C5-C6-C7-O8 -177°; C6-C7-O8-H22 -174°", "relative_energy_kj_per_mol": 10.0}
{"conformer": "4", "shape": "C1-C2-N3-C4 -66°; C5-C6-C7-O8 -177°; C6-C7-O8-H22 -175°", "relative_energy_kj_per_mol": 10.2}
{"conformer": "5", "shape": "C1-C2-N3-C4 -176°; C5-C6-C7-O8 -174°; C6-C7-O8-H22 -71°", "relative_energy_kj_per_mol": 11.7}